Enthalpies of isomers (calculated, isolated molecules, 298.15 K)

C11H10F3NO2 (±3 kJ/mol):

isomer	ΔH relative to the lowest isomer listed (kJ/mol)
CC(=O)c1cccc(NC(=O)CC(F)(F)F)c1	0
CC(=O)Nc1cccc(C(=O)CC(F)(F)F)c1	4
NC(=O)C/C(O)=C/c1ccc(C(F)(F)F)cc1	15
C=CCN(C(=O)O)c1ccc(C(F)(F)F)cc1	53
CN(C)C(=O)C(=O)c1ccc(C(F)(F)F)cc1	68
CO/C=N/C(=O)Cc1ccc(C(F)(F)F)cc1	92
Nc1ccc(C(=O)/C=C\[C@H](O)C(F)(F)F)cc1	100
N#C[C@](O)(COC(F)(F)F)Cc1ccccc1	101
CC(=O)N[C@H]1O[C@H]1c1ccc(C(F)(F)F)cc1	109
Nc1ccc(CC(=O)/C=C/OC(F)(F)F)cc1	113
O=C(COC(F)(F)F)/N=C/Cc1ccccc1	114
Cc1ccc(CC(=O)O/N=C/C(F)(F)F)cc1	215

C8H8N2O3 (±2 kJ/mol):

isomer	ΔH relative to the lowest isomer listed (kJ/mol)
O=C[C@H](Nc1ccncc1)C(=O)O	0
N#CC[C@H](Nc1ccco1)C(=O)O	54
O=CNC(=O)NOc1ccccc1	92
O=N[C@H](CC(=O)O)c1ccncc1	176
O=C[C@H](Cc1ccncc1)[N+](=O)[O-]	305
C[C@H](N=O)c1ccc([N+](=O)[O-])cc1	462
O=NCCc1ccc([N+](=O)[O-])cc1	467
O=N[C@H](C[N+](=O)[O-])c1ccccc1	472

C9H14N2 (±0.9 kJ/mol):

isomer	ΔH relative to the lowest isomer listed (kJ/mol)
N#C[C@H]1CCC[C@H]2CCN[C@H]21	0
N#C[C@H]1CCC[C@@H]2CCN[C@@H]21	1
N#C[C@H]1CCC[C@H]2CCN[C@@H]21	2
N#C[C@H]1CCC[C@@H]2CCN[C@H]21	4